## Acidities, computed (isolated molecules, 298.15 K, ±0.02 eV)

### COCOc1cccc(C(N)=O)c1

ion formed: atom; deprotonation enthalpy (eV)
COCOc1cccc(C([NH-])=O)c1: N; 15.344

### NC(=O)c1cccnc1O

NC(=O)c1cccnc1[O-]: O; 14.364
[NH-]C(=O)c1cccnc1O: N; 14.607

### C=CC(O)C(=O)OCc1ccccc1

C=C[C-](O)C(=O)OCc1ccccc1: C; 15.231
C=CC([O-])C(=O)OCc1ccccc1: O; 15.880

### NC1CC(=O)N(Cl)C1

NC1[CH-]C(=O)N(Cl)C1: C; 15.547
[NH-]C1CC(=O)N(Cl)C1: N; 16.307

### CCCOC(=O)CCO

CCCOC(=O)[CH-]CO: C; 15.815
CCCOC(=O)CC[O-]: O; 16.020

### CN(C)c1cccc(C(=O)OC[N+](=O)[O-])c1

CN(C)c1cccc(C(=O)O[CH-][N+](=O)[O-])c1: C; 15.241